**Conformers (calculated, gas phase, atoms numbered as in the SMILES, hydrogens last, machine-learned potential, ±0.004 eV)**

COC(=O)[C@@H]1CCC[C@@H]2CCC[C@H](NC(=O)c3nc[nH]n3)[C@@H]21:

conformer	shape	energy above the lowest (eV)
1	C1-O2-C3-O4 -4°; O2-C3-C5-C6 11°; C12-C13-N14-C15 108°; C13-N14-C15-O16 -3°; N14-C15-C17-N18 -1°; C3 on C5 equatorial; C10 on C9 equatorial; C13 on C22 axial; C8 on C9 axial; N14 on C13 axial; C5 on C22 equatorial	0.000
2	C1-O2-C3-O4 -4°; O2-C3-C5-C6 3°; C12-C13-N14-C15 114°; C13-N14-C15-O16 -1°; N14-C15-C17-N18 1°; C3 on C5 equatorial; C10 on C9 equatorial; C13 on C22 axial; C8 on C9 axial; N14 on C13 axial; C5 on C22 equatorial	0.003
3	C1-O2-C3-O4 6°; O2-C3-C5-C6 -179°; C12-C13-N14-C15 106°; C13-N14-C15-O16 -4°; N14-C15-C17-N18 -3°; C3 on C5 equatorial; C10 on C9 equatorial; C13 on C22 axial; C8 on C9 axial; N14 on C13 axial; C5 on C22 equatorial	0.016

COC(=O)[C@@H]1CCC[C@H]2CCC[C@@H](NC(=O)c3nc[nH]n3)[C@H]21:

conformer	shape	energy above the lowest (eV)
1	C1-O2-C3-O4 -1°; O2-C3-C5-C6 60°; C12-C13-N14-C15 -152°; C13-N14-C15-O16 -3°; N14-C15-C17-N18 -4°; C3 on C5 equatorial; C10 on C9 axial; C13 on C22 equatorial; C8 on C9 equatorial; N14 on C13 equatorial; C5 on C22 axial	0.000
2	C1-O2-C3-O4 2°; O2-C3-C5-C6 -112°; C12-C13-N14-C15 -72°; C13-N14-C15-O16 3°; N14-C15-C17-N18 -7°; C3 on C5 equatorial; C10 on C9 axial; C13 on C22 equatorial; C8 on C9 equatorial; N14 on C13 equatorial; C5 on C22 axial; hydrogen bond N14-H···O4 2.17 Å	0.074
3	C1-O2-C3-O4 -1°; O2-C3-C5-C6 71°; C12-C13-N14-C15 -157°; C13-N14-C15-O16 2°; N14-C15-C17-N18 -6°	0.238